Calculated proton affinities of CS(=O)(=O)CNC(=O)c1cccc(C=O)c1 (gas phase, 298.15 K, machine-learned potential, ±0.03 eV)

ion formed	atom	proton affinity (eV)
CS(=O)(=O)CNC(=[OH+])c1cccc(C=O)c1	O	9.110
CS(=O)(=O)CNC(=O)c1cccc(C=[OH+])c1	O	8.747